# Calculated electron affinities of radicals (gas phase, 298.15 K, machine-learned potential, ±2 kJ/mol)

| radical | anion | electron affinity (kJ/mol) |
| --- | --- | --- |
| COCC=CC(=O)CC[NH] | COCC=CC(=O)CC[NH-] | 115 |
| COCC=CC(=O)[CH]SC | COCC=CC(=O)[CH-]SC | 188 |
| [CH2]C(=O)C=CCOC | [CH2-]C(=O)C=CCOC | 200 |
| COCC=CC(=O)[CH]CN | COCC=CC(=O)[CH-]CN | 208 |
| COc1ccc(C=CC(=O)[CH][Si](C)(C)C)cc1 | COc1ccc(C=CC(=O)[CH-][Si](C)(C)C)cc1 | 233 |
| COC[CH]C(=O)C=CO | COC[CH-]C(=O)C=CO | 236 |
| [CH2]S(=O)(=O)CC(=O)C=CCOC | [CH2-]S(=O)(=O)CC(=O)C=CCOC | 247 |
| COCC=CC(=O)[CH]C(N)=O | COCC=CC(=O)[CH-]C(N)=O | 282 |
| COCCC(=O)C=C[O] | COCCC(=O)C=C[O-] | 285 |
| COCC=CC(=O)[CH]C=O | COCC=CC(=O)[CH-]C=O | 287 |
| COCC=CC(=O)CC([NH])=O | COCC=CC(=O)CC([NH-])=O | 314 |
| COCC=CC(=O)[CH]S(C)(=O)=O | COCC=CC(=O)[CH-]S(C)(=O)=O | 321 |